# Enthalpies of isomers of C8H6F5N3O2 (calculated, gas phase, 298.15 K, ±0.8 kcal/mol)

isomer,relative enthalpy (kcal/mol)
Cc1nncc(C(=O)OCC(F)(F)C(F)(F)F)n1,4.1
O=C(COC(F)(F)F)N(c1cccnn1)C(F)F,0.0